Calculated isomers (isolated molecules, 298.15 K)

**C11H14O3S (±0.7 kcal/mol)**

isomer: ΔH relative to the lowest isomer listed (kcal/mol)
CSCOC(=O)OCc1ccc(C)cc1: 0.0
CSCOC(=O)OCCc1ccccc1: 1.4
COc1ccc(CSCOC(C)=O)cc1: 9.4
CS(=O)(=O)[C@@H]1C[C@H](c2ccccc2)CO1: 16.6
CS(=O)(=O)[C@@H]1CO[C@H](c2ccccc2)C1: 17.6

**C6H8N2O4 (±0.2 kcal/mol)**

O=C(C[N+](=O)[O-])O/N=C\C1CC1: 0.0
O=C(C[N+](=O)[O-])O/N=C/C1CC1: 1.2

**C10H13NS (±0.2 kcal/mol)**

NCC/C=C/c1cccc(S)c1: 0.0
NCC/C=C\c1cccc(S)c1: 0.7

**C12H17NO (±0.2 kcal/mol)**

CC(C)(C)[C@@H]1O[C@H]1c1ccc(N)cc1: 0.0
CC(C)(C)[C@@H]1O[C@@H]1c1ccc(N)cc1: 3.3